Heats of reaction (calculated, gas phase, 298.15 K, ±2 to 4 kJ/mol):

reaction                                                                             type                                                heat of reaction (kJ/mol)  Gibbs energy of reaction (kJ/mol)
Brc1nnc[nH]1 + Cl ⇌ Clc1nnc[nH]1 + Br                                                exchange of bromine for chlorine                    4                          4
Brc1nnc[nH]1 + O[N+](=O)[O-] ⇌ O=[N+]([O-])c1nnc(Br)[nH]1 + O                        nitration of the aromatic ring with nitric acid     -89                        -84
CC#CCC(=O)CCO + ClCl ⇌ CC#CCC(=O)C(Cl)CO + Cl                                        chlorination of a saturated carbon                  -110                       -106
CC#CCC(=O)CCO + NO ⇌ CC#CCC(CCO)=NO + O                                              oxime formation                                     -40                        -32
CC(=Nc1ccc(CN)cc1)NC(=O)C1(F)NC1F + ClCl ⇌ CC(=Nc1ccc(CN)cc1Cl)NC(=O)C1(F)NC1F + Cl  chlorination of the aromatic ring                   -119                       -115
CC(=Nc1ccc(CN)cc1)NC(=O)C1(F)NC1F + C ⇌ CC(=Nc1ccc(CN)cc1)NC=O + CC1(F)NC1F          exchange of groups with methane                     26                         12
CC(=O)C(O)P(C)C + CO ⇌ COC(C)(O)C(O)P(C)C                                            addition of methanol to the carbonyl group          -20                        38
CC(=O)C(O)P(C)C + C#N ⇌ CP(C)C(O)C(C)(O)C#N                                          addition of hydrogen cyanide to the carbonyl group  -32                        18